## Effects of one substituent (computed, gas phase, 298.15 K, machine-learned potential, ±0.02 eV)

### Bond dissociation enthalpy

substituent,molecule,product,bond dissociation enthalpy (eV)
H,COC(=S)CC=O,COC(=S)[CH]C=O + [H],3.699
cyclopropyl,O=CCC(=S)OCC1CC1,O=C[CH]C(=S)OCC1CC1 + [H],3.709
methyl,CCOC(=S)CC=O,CCOC(=S)[CH]C=O + [H],3.717
methoxycarbonyl,COC(=O)COC(=S)CC=O,COC(=O)COC(=S)[CH]C=O + [H],3.727
methylsulfonyl,CS(=O)(=O)COC(=S)CC=O,CS(=O)(=O)COC(=S)[CH]C=O + [H],3.845
acetamido,CC(=O)NCOC(=S)CC=O,CC(=O)NCOC(=S)[CH]C=O + [H],3.922

substituent,molecule,product,bond dissociation enthalpy (eV)
H,COC(=O)c1ccccc1,COC(=O)c1[c]cccc1 + [H],4.929
aminomethyl,COC(=O)c1cccc(CN)c1,COC(=O)c1[c]ccc(CN)c1 + [H],4.936
acetyl,COC(=O)c1cccc(C(C)=O)c1,COC(=O)c1[c]ccc(C(C)=O)c1 + [H],4.938
benzyl,COC(=O)c1cccc(Cc2ccccc2)c1,COC(=O)c1[c]ccc(Cc2ccccc2)c1 + [H],4.939
formyl,COC(=O)c1cccc(C=O)c1,COC(=O)c1[c]ccc(C=O)c1 + [H],4.939
isopropyl,COC(=O)c1cccc(C(C)C)c1,COC(=O)c1[c]ccc(C(C)C)c1 + [H],4.940
ethyl,CCc1cccc(C(=O)OC)c1,CCc1cc[c]c(C(=O)OC)c1 + [H],4.940
methoxycarbonyl,COC(=O)c1cccc(C(=O)OC)c1,COC(=O)c1[c]ccc(C(=O)OC)c1 + [H],4.941
tert-butyl,COC(=O)c1cccc(C(C)(C)C)c1,COC(=O)c1[c]ccc(C(C)(C)C)c1 + [H],4.942
phenyl,COC(=O)c1cccc(-c2ccccc2)c1,COC(=O)c1[c]ccc(-c2ccccc2)c1 + [H],4.945
methylthio,COC(=O)c1cccc(SC)c1,COC(=O)c1[c]ccc(SC)c1 + [H],4.960
acetoxy,COC(=O)c1cccc(OC(C)=O)c1,COC(=O)c1[c]ccc(OC(C)=O)c1 + [H],4.960
methylsulfonyl,COC(=O)c1cccc(S(C)(=O)=O)c1,COC(=O)c1[c]ccc(S(C)(=O)=O)c1 + [H],4.961
bromo,COC(=O)c1cccc(Br)c1,COC(=O)c1[c]ccc(Br)c1 + [H],4.964
chloro,COC(=O)c1cccc(Cl)c1,COC(=O)c1[c]ccc(Cl)c1 + [H],4.966
methoxy,COC(=O)c1cccc(OC)c1,COC(=O)c1[c]ccc(OC)c1 + [H],4.971
amino,COC(=O)c1cccc(N)c1,COC(=O)c1[c]ccc(N)c1 + [H],4.972
fluoro,COC(=O)c1cccc(F)c1,COC(=O)c1[c]ccc(F)c1 + [H],4.974
dimethylamino,COC(=O)c1cccc(N(C)C)c1,COC(=O)c1[c]ccc(N(C)C)c1 + [H],4.975
nitro,COC(=O)c1cccc([N+](=O)[O-])c1,COC(=O)c1[c]ccc([N+](=O)[O-])c1 + [H],4.976

### Deprotonation enthalpy

substituent,molecule,product,deprotonation enthalpy (eV)
nitro,CC(=O)Nc1cccc(NC(=O)C[N+](=O)[O-])c1,CC(=O)Nc1cccc(NC(=O)[CH-][N+](=O)[O-])c1,13.982
formyl,CC(=O)Nc1cccc(NC(=O)CC=O)c1,CC(=O)Nc1cccc(NC(=O)[CH-]C=O)c1,14.166
acetyl,CC(=O)CC(=O)Nc1cccc(NC(C)=O)c1,CC(=O)[CH-]C(=O)Nc1cccc(NC(C)=O)c1,14.304
carboxy,CC(=O)Nc1cccc(NC(=O)CC(=O)O)c1,CC(=O)Nc1cccc(NC(=O)[CH-]C(=O)O)c1,14.357
methylsulfonyl,CC(=O)Nc1cccc(NC(=O)CS(C)(=O)=O)c1,CC(=O)Nc1cccc(NC(=O)[CH-]S(C)(=O)=O)c1,14.498
trifluoromethyl,CC(=O)Nc1cccc(NC(=O)CC(F)(F)F)c1,CC(=O)Nc1cccc(NC(=O)[CH-]C(F)(F)F)c1,14.957
methylthio,CSCC(=O)Nc1cccc(NC(C)=O)c1,CS[CH-]C(=O)Nc1cccc(NC(C)=O)c1,15.283
vinyl,C=CCC(=O)Nc1cccc(NC(C)=O)c1,C=C[CH-]C(=O)Nc1cccc(NC(C)=O)c1,15.307
acetamido,CC(=O)NCC(=O)Nc1cccc(NC(C)=O)c1,CC(=O)N[CH-]C(=O)Nc1cccc(NC(C)=O)c1,15.343
bromo,CC(=O)Nc1cccc(NC(=O)CBr)c1,CC(=O)Nc1cccc(NC(=O)[CH-]Br)c1,15.361
hydroxymethyl,CC(=O)Nc1cccc(NC(=O)CCO)c1,CC(=O)Nc1cccc(NC(=O)[CH-]CO)c1,15.473
acetoxy,CC(=O)Nc1cccc(NC(=O)COC(C)=O)c1,CC(=O)Nc1cccc(NC(=O)[CH-]OC(C)=O)c1,15.564
aminomethyl,CC(=O)Nc1cccc(NC(=O)CCN)c1,CC(=O)Nc1cccc(NC(=O)[CH-]CN)c1,15.650
tert-butyl,CC(=O)Nc1cccc(NC(=O)CC(C)(C)C)c1,CC(=O)Nc1cccc(NC(=O)[CH-]C(C)(C)C)c1,15.653
cyclopropyl,CC(=O)Nc1cccc(NC(=O)CC2CC2)c1,CC(=O)Nc1cccc(NC(=O)[CH-]C2CC2)c1,15.700
dimethylamino,CC(=O)Nc1cccc(NC(=O)CN(C)C)c1,CC(=O)Nc1cccc(NC(=O)[CH-]N(C)C)c1,15.718
ethyl,CCCC(=O)Nc1cccc(NC(C)=O)c1,CC[CH-]C(=O)Nc1cccc(NC(C)=O)c1,15.734
hydroxy,CC(=O)Nc1cccc(NC(=O)CO)c1,CC(=O)Nc1cccc(NC(=O)[CH-]O)c1,15.741
H,CC(=O)Nc1cccc(NC(C)=O)c1,[CH2-]C(=O)Nc1cccc(NC(C)=O)c1,15.764
methyl,CCC(=O)Nc1cccc(NC(C)=O)c1,C[CH-]C(=O)Nc1cccc(NC(C)=O)c1,15.776